**Conformers, calculated (gas phase, atoms numbered as in the SMILES, hydrogens last, from a machine-learned potential, ±0.1 kcal/mol)**

C#C[C@@]1([C@H](C)c2cnccn2)CCC[C@@H](NO)C1:

conformer: shape | energy above the lowest (kcal/mol)
1: C2-C3-C4-C5 57°; C3-C4-C6-C7 80°; C14-C15-N16-O17 -79°; C15-N16-O17-H35 128°; C2 on C3 axial; C4 on C3 equatorial; N16 on C15 axial | 0.00
2: C2-C3-C4-C5 -67°; C3-C4-C6-C7 -105°; C14-C15-N16-O17 -79°; C15-N16-O17-H35 128°; C2 on C3 axial; C4 on C3 equatorial; N16 on C15 axial | 0.44
3: C2-C3-C4-C5 168°; C3-C4-C6-C7 75°; C14-C15-N16-O17 -178°; C15-N16-O17-H35 123°; C2 on C3 axial; C4 on C3 equatorial; N16 on C15 axial | 2.30
4: C2-C3-C4-C5 62°; C3-C4-C6-C7 84°; C14-C15-N16-O17 74°; C15-N16-O17-H35 -127° | 3.67
5: C2-C3-C4-C5 -172°; C3-C4-C6-C7 -95°; C14-C15-N16-O17 -179°; C15-N16-O17-H35 126° | 3.73

C#C[C@@]1([C@H](C)c2cnccn2)CCC[C@H](NO)C1:

1: C2-C3-C4-C5 59°; C3-C4-C6-C7 81°; C14-C15-N16-O17 56°; C15-N16-O17-H35 124°; C2 on C3 axial; C4 on C3 equatorial; N16 on C15 equatorial | 0.00
2: C2-C3-C4-C5 -67°; C3-C4-C6-C7 -106°; C14-C15-N16-O17 56°; C15-N16-O17-H35 124°; C2 on C3 axial; C4 on C3 equatorial; N16 on C15 equatorial | 0.18
3: C2-C3-C4-C5 -178°; C3-C4-C6-C7 -94°; C14-C15-N16-O17 -71°; C15-N16-O17-H35 124°; C2 on C3 axial; C4 on C3 equatorial; N16 on C15 equatorial | 0.69
4: C2-C3-C4-C5 -60°; C3-C4-C6-C7 84°; C14-C15-N16-O17 166°; C15-N16-O17-H35 127°; C2 on C3 axial; C4 on C3 equatorial; N16 on C15 equatorial | 0.71
5: C2-C3-C4-C5 -62°; C3-C4-C6-C7 83°; C14-C15-N16-O17 -73°; C15-N16-O17-H35 124°; C2 on C3 axial; C4 on C3 equatorial; N16 on C15 equatorial | 1.12

Oc1cc(CCl)ccn1:

1: H10-O1-C2-C3 -180°; C3-C4-C5-Cl6 97° | 0.00
2: H10-O1-C2-C3 -1°; C3-C4-C5-Cl6 83° | 5.08

CC(=O)OCOc1cccc(C(N)=O)c1:

1: C1-C2-O4-C5 -177°; C2-O4-C5-O6 82°; O4-C5-O6-C7 72°; C5-O6-C7-C8 172°; C10-C11-C12-N13 -21° | 0.00
2: C1-C2-O4-C5 -176°; C2-O4-C5-O6 82°; O4-C5-O6-C7 73°; C5-O6-C7-C8 -10°; C10-C11-C12-N13 161° | 0.60
3: C1-C2-O4-C5 -176°; C2-O4-C5-O6 178°; O4-C5-O6-C7 -74°; C5-O6-C7-C8 -173°; C10-C11-C12-N13 20° | 0.66
4: C1-C2-O4-C5 -177°; C2-O4-C5-O6 179°; O4-C5-O6-C7 -74°; C5-O6-C7-C8 -174°; C10-C11-C12-N13 20° | 0.67
5: C1-C2-O4-C5 -176°; C2-O4-C5-O6 82°; O4-C5-O6-C7 73°; C5-O6-C7-C8 -10°; C10-C11-C12-N13 20° | 0.86

C#CCC(=O)[C@@H](O)[Si](C)(C)C:

1: C2-C3-C4-O5 148°; C3-C4-C6-O7 173°; C4-C6-O7-H16 4°; C4-C6-Si8-C9 -52°; hydrogen bond O7-H···O5 1.99 Å | 0.00
2: C2-C3-C4-O5 150°; C3-C4-C6-O7 171°; C4-C6-O7-H16 6°; C4-C6-Si8-C9 65°; hydrogen bond O7-H···O5 2.00 Å | 0.01
3: C2-C3-C4-O5 -67°; C3-C4-C6-O7 172°; C4-C6-O7-H16 2°; C4-C6-Si8-C9 69°; hydrogen bond O7-H···O5 2.00 Å | 0.46

OC/C=C\c1cccc(Cl)c1:

1: H12-O1-C2-C3 -63°; O1-C2-C3-C4 138°; C3-C4-C5-C6 39° | 0.00
2: H12-O1-C2-C3 52°; O1-C2-C3-C4 89°; C3-C4-C5-C6 -35° | 0.09
3: H12-O1-C2-C3 52°; O1-C2-C3-C4 88°; C3-C4-C5-C6 147° | 0.22
4: H12-O1-C2-C3 179°; O1-C2-C3-C4 149°; C3-C4-C5-C6 -147° | 0.48